Distorted molecules, computed positions (Å) and forces (eV/Å, ±0.009). Atoms in the order of the SMILES, hydrogens last

## N#C[C@@H]1CC[C@@H]1C#N

Energy above the relaxed shape: 3.573 eV

atom	x (Å)	y (Å)	z (Å)	Fx (eV/Å)	Fy (eV/Å)	Fz (eV/Å)
N1	-0.148	-3.080	-1.115	1.154	7.137	4.093
C2	0.007	-2.005	-0.473	-1.264	-7.454	-4.021
C3	0.002	-0.847	0.371	-1.570	0.716	4.242
C4	-1.224	0.263	0.287	1.252	-2.711	-3.837
C5	-0.236	1.263	0.580	3.074	2.027	-5.604
C6	1.010	0.385	0.136	-8.621	-2.105	3.567
C7	1.189	0.324	-1.150	4.759	4.219	-13.377
N8	1.654	0.703	-2.232	-2.764	-2.618	5.123
H9	0.042	-1.135	1.561	0.004	0.323	-3.002
H10	-1.776	0.278	-0.699	1.582	0.205	0.315
H11	-2.043	0.189	0.849	-2.615	-0.737	3.266
H12	-0.144	2.160	-0.054	-0.796	-0.117	0.290
H13	-0.083	1.565	1.494	0.298	1.205	5.176
H14	1.856	0.313	0.573	5.508	-0.088	3.769

## C=COCC1CCC1

Energy above the relaxed shape: 6.797 eV

atom	x (Å)	y (Å)	z (Å)	Fx (eV/Å)	Fy (eV/Å)	Fz (eV/Å)
C1	-1.780	2.752	-0.897	8.568	6.924	-3.487
C2	-0.391	2.443	-0.800	-7.534	-1.774	0.189
O3	0.079	1.242	-0.545	-1.040	-2.501	2.162
C4	-0.951	0.313	0.099	2.986	1.081	3.347
C5	-0.207	-1.003	0.456	2.983	3.222	-1.001
C6	1.150	-0.741	1.542	0.507	-6.093	-16.472
C7	1.604	-2.128	0.567	3.674	13.431	-6.354
C8	0.687	-1.830	-0.691	0.393	4.962	5.249
H9	-1.933	3.938	-1.241	0.321	-3.376	0.914
H10	-2.521	2.377	-0.446	-5.363	-3.346	3.155
H11	0.277	3.019	-1.236	3.122	2.860	-1.746
H12	-1.669	0.077	-0.593	-2.024	0.081	-1.784
H13	-1.440	0.835	1.146	1.427	-1.244	-3.074
H14	-0.883	-1.607	0.906	-1.968	-2.085	1.473
H15	1.521	0.047	1.096	2.356	4.045	-1.160
H16	0.823	-0.827	2.343	-4.356	-1.240	13.370
H17	1.570	-2.913	0.960	-1.614	-11.754	6.097
H18	2.705	-2.081	0.226	-1.358	0.260	0.714
H19	1.075	-0.931	-1.255	-0.158	-1.812	-0.094
H20	0.163	-2.601	-1.113	-0.920	-1.639	-1.498